Isomers of C10H14O (calculated, gas phase, 298.15 K, ±0.009 eV)

{"isomer": "C#CC[C@H]1C[C@@H]1/C=C\\CCO", "enthalpy_above_the_lowest_of_these_ev": 0.028}
{"isomer": "C#CC[C@H]1C[C@H]1/C=C/CCO", "enthalpy_above_the_lowest_of_these_ev": 0.003}
{"isomer": "C#CC[C@H]1C[C@@H]1/C=C/CCO", "enthalpy_above_the_lowest_of_these_ev": 0.003}
{"isomer": "C#CC[C@H]1C[C@H]1/C=C\\CCO", "enthalpy_above_the_lowest_of_these_ev": 0.000}